Geometry and vibrations, calculated (isolated molecules, Å, at the energy minimum)

NS(=O)(=O)[C@@H]1CCN[C@H]1S(=O)(=O)Nc1cnccn1, C8H13N5O4S2

Vibrational wavenumbers, cm⁻¹: 24, 37, 53, 77, 113, 132, 146, 151, 165, 200, 239, 269, 278, 298, 314, 333, 370, 376, 416, 428, 461, 490, 505, 527, 557, 570, 581, 615, 625, 652, 698, 716, 754, 773, 819, 848, 856, 873, 909, 913, 932, 960, 962, 970, 988, 1016, 1034, 1084, 1085, 1110, 1127, 1150, 1181, 1190, 1196, 1205, 1208, 1213, 1259, 1280, 1298, 1311, 1322, 1332, 1358, 1376, 1390, 1412, 1433, 1455, 1463, 1494, 1517, 1531, 1584, 1602, 1631, 3007, 3053, 3080, 3104, 3115, 3154, 3192, 3208, 3225, 3419, 3506, 3562, 3611
Zero-point energy: 640.4 kJ/mol
Entropy at 298.15 K (vibrations below 60 cm^-1 counted as 60): 552.8 J/(mol K)
Rotational constants (GHz): 0.470, 0.290, 0.219

32
C8H13N5O4S2
H -2.7777 -1.3401 0.0341
H 3.8218 -3.2962 1.8101
O -1.0800 -2.1458 -1.5307
H -4.3253 0.5687 0.6840
C -1.1964 1.4871 -0.0418
C 3.2157 -2.7612 1.0934
H 4.0573 -0.8215 1.5073
S 0.1333 2.2610 0.8515
H -1.1127 1.8377 -1.0693
C -3.4126 0.6705 0.1016
O -1.1222 0.0697 -2.6597
C 1.7221 -1.4262 -0.6522
H -0.4275 -0.4425 0.7132
C -1.1691 -0.0521 0.0119
H 0.9137 -3.3751 -1.1178
N 1.4118 2.0563 -0.1617
N 2.5885 -0.7143 0.0604
H -2.9163 2.8152 0.1496
H 1.2700 0.2491 -1.7008
H -2.5242 1.9032 1.6206
N 2.3479 -3.4770 0.3706
N -2.5060 -0.4371 0.3974
O 0.3598 1.5095 2.0453
O -0.1480 3.6598 0.8911
N 0.9573 -0.7118 -1.5985
C -2.5696 1.8607 0.5331
C 3.3453 -1.3931 0.9291
H 2.0614 1.3398 0.1574
S -0.6985 -0.7710 -1.5887
H 1.8441 2.9450 -0.3704
C 1.6091 -2.8162 -0.5108
H -3.6732 0.7478 -0.9592

CC[C@@]1(N(C)C)CNC[C@@H](S)[C@H]1S(N)(=O)=O, C9H21N3O2S2

Vibrational wavenumbers, cm⁻¹: 57, 87, 96, 108, 143, 166, 178, 200, 212, 215, 233, 241, 253, 259, 278, 293, 304, 332, 334, 351, 389, 424, 439, 455, 466, 492, 518, 532, 556, 606, 652, 663, 725, 736, 779, 788, 860, 878, 906, 916, 943, 984, 997, 1006, 1025, 1042, 1069, 1069, 1116, 1122, 1134, 1150, 1153, 1158, 1184, 1193, 1206, 1231, 1248, 1274, 1288, 1292, 1298, 1329, 1340, 1361, 1370, 1383, 1406, 1416, 1424, 1449, 1476, 1481, 1491, 1498, 1498, 1507, 1510, 1515, 1523, 1528, 1535, 1550, 2704, 2928, 2965, 2967, 2986, 3047, 3063, 3076, 3082, 3095, 3100, 3102, 3102, 3117, 3125, 3145, 3156, 3166, 3468, 3544, 3593
Zero-point energy: 833.9 kJ/mol
Entropy at 298.15 K (vibrations below 60 cm^-1 counted as 60): 544.6 J/(mol K)
Rotational constants (GHz): 0.518, 0.475, 0.342

37
C9H21N3O2S2
H -3.1139 0.7328 -1.3349
S -0.3428 1.7655 1.8139
C 1.4052 0.5599 -0.7241
H -0.7225 -0.0000 -3.0834
H 0.1056 1.4960 -2.6056
H 2.0519 0.5238 0.1455
H 1.2569 -2.8282 2.2250
N -1.8206 2.2295 1.2511
O 0.7079 2.5679 1.2716
C -2.3746 0.0157 -0.9775
H -1.7523 2.4017 0.2526
C 0.0420 -0.0608 -0.3386
C -0.2492 0.0839 1.1834
C -0.7976 0.9115 -2.4749
H 1.2451 1.6189 -0.9131
H 2.0138 0.7600 3.2364
C 2.1619 -0.0912 -1.8794
H 0.2795 -1.7607 -1.6554
N 1.0283 -2.2330 0.2368
C 0.5961 -0.7855 2.1433
C 0.0402 -1.5777 -0.6091
H 1.1739 -3.1840 -0.0714
H 1.5840 -0.1650 -2.7991
S 2.3220 -0.2973 2.4764
O -0.4826 1.6830 3.2383
H -1.2690 -0.2665 1.3574
H -1.6336 1.4937 -2.8612
N -1.0559 0.6396 -1.0654
H -0.4344 -2.6104 1.7308
H 3.0480 0.5038 -2.0987
H 2.4979 -1.0893 -1.6052
H -2.4654 -0.8869 -1.5939
H -2.6381 -0.2324 0.0461
C 0.5892 -2.2168 1.6205
H 0.0926 -0.7651 3.1071
H -2.1242 3.0420 1.7748
H -0.9654 -1.9783 -0.4201

CC[C@@]1(N(C)C)CNC[C@H](S)[C@@H]1S(N)(=O)=O, C9H21N3O2S2

Vibrational wavenumbers, cm⁻¹: 73, 92, 112, 137, 166, 170, 180, 200, 216, 226, 236, 251, 275, 282, 304, 316, 321, 328, 339, 359, 375, 386, 404, 433, 449, 496, 508, 517, 538, 578, 600, 705, 717, 732, 765, 789, 851, 890, 902, 914, 950, 972, 1004, 1024, 1031, 1062, 1071, 1074, 1117, 1125, 1132, 1142, 1160, 1168, 1173, 1182, 1199, 1223, 1259, 1283, 1292, 1296, 1310, 1325, 1341, 1350, 1363, 1377, 1383, 1422, 1426, 1451, 1477, 1487, 1494, 1495, 1504, 1511, 1515, 1517, 1520, 1526, 1528, 1537, 2727, 2968, 2980, 2996, 3038, 3041, 3048, 3067, 3085, 3087, 3090, 3091, 3094, 3111, 3111, 3136, 3140, 3163, 3494, 3545, 3618
Zero-point energy: 834.8 kJ/mol
Entropy at 298.15 K (vibrations below 60 cm^-1 counted as 60): 536.6 J/(mol K)
Rotational constants (GHz): 0.556, 0.428, 0.355

37
C9H21N3O2S2
H -0.7906 1.8800 1.3779
S 0.2584 -1.2754 -1.9715
C -0.0707 0.2525 -1.0291
H 1.9924 2.3231 0.1592
H 0.4744 2.8923 -0.5168
N -0.1590 -2.5288 -0.9955
C 2.5122 -0.2289 0.5367
H -1.2441 -1.5770 0.8483
N 1.1980 -0.7987 0.8205
C 0.2150 1.5170 1.1636
H 3.2495 -1.0284 0.5895
H 0.6906 1.3593 2.1349
O 1.6652 -1.2642 -2.2299
H -3.5005 0.6733 -1.0713
C 1.2130 -1.3193 2.1826
C -1.3970 0.9471 -1.3695
H -1.5114 0.3865 -3.6906
C 0.9733 2.6068 0.4090
H 0.7440 0.8693 -1.4077
H -1.3816 1.8818 -0.8063
H 0.5784 -2.7059 -0.3247
C -2.5740 0.1659 -0.8121
H 2.7981 0.5471 1.2579
H 2.5495 0.1770 -0.4685
H -3.2290 -0.2146 1.0866
H -0.3906 -3.3188 -1.5847
H 1.0251 3.5004 1.0304
O -0.6500 -1.3912 -3.0764
N -2.4171 0.1872 0.6395
H 0.3395 -1.9332 2.3844
H -1.1904 -0.4119 2.1832
S -1.5831 1.5624 -3.0614
H 2.0947 -1.9496 2.2876
C -1.2244 -0.5146 1.0981
C 0.0647 0.1104 0.5182
H -2.5985 -0.8429 -1.2424
H 1.2762 -0.5358 2.9501

CSc1ccnc(Br)c1, C6H6BrNS

Vibrational wavenumbers, cm⁻¹: 62, 128, 138, 190, 246, 266, 314, 358, 433, 436, 564, 691, 733, 748, 788, 835, 871, 976, 987, 988, 1002, 1104, 1136, 1164, 1260, 1307, 1358, 1399, 1478, 1487, 1494, 1574, 1614, 3051, 3144, 3155, 3187, 3206, 3239
Zero-point energy: 281.8 kJ/mol
Entropy at 298.15 K (vibrations below 60 cm^-1 counted as 60): 399.8 J/(mol K)
Rotational constants (GHz): 1.845, 0.511, 0.401

15
C6H6BrNS
S -1.7890 -0.6943 -0.8071
C -0.4978 0.2699 -0.1338
H -1.8425 -2.9829 -1.2587
H -0.8093 -2.6818 0.1473
H 0.0944 3.4846 0.7353
Br 3.3803 0.0155 1.2308
C 1.6724 0.6827 0.7455
C -0.7439 1.6365 0.0544
H 1.0230 -1.2601 0.1128
N 1.4703 1.9672 0.9309
C -1.0683 -2.3382 -0.8510
C 0.2574 2.4269 0.5807
C 0.7513 -0.2238 0.2248
H -0.1991 -2.3700 -1.5031
H -1.6991 2.0677 -0.2087

[O-]/[O+]=C/Cl, CHClO2

Vibrational wavenumbers, cm⁻¹: 219, 307, 472, 812, 890, 935, 1283, 1387, 3216
Zero-point energy: 56.9 kJ/mol
Entropy at 298.15 K (vibrations below 60 cm^-1 counted as 60): 283.0 J/(mol K)
Rotational constants (GHz): 65.311, 2.826, 2.709

5
CHClO2
Cl 1.7615 -0.1361 0.9047
O -1.3187 0.4575 -1.2204
C 0.1945 -0.1424 0.2939
H -0.6054 -0.6707 0.7929
O -0.0319 0.4917 -0.7711

C=C(C)C/C=C\N, C6H11N

Vibrational wavenumbers, cm⁻¹: 68, 81, 185, 209, 238, 310, 372, 414, 439, 549, 641, 663, 721, 725, 849, 919, 934, 950, 973, 1007, 1030, 1071, 1098, 1183, 1254, 1272, 1314, 1370, 1411, 1432, 1445, 1480, 1489, 1500, 1665, 1705, 1718, 2989, 3027, 3052, 3086, 3126, 3144, 3183, 3208, 3235, 3558, 3669
Zero-point energy: 418.5 kJ/mol
Entropy at 298.15 K (vibrations below 60 cm^-1 counted as 60): 371.8 J/(mol K)
Rotational constants (GHz): 4.680, 1.610, 1.495

18
C6H11N
H -1.2174 2.1257 1.9597
C 0.5703 -1.5584 -0.3807
C 0.9095 1.0896 0.8561
H 1.8276 -1.7690 -2.0546
H 1.7544 0.6036 0.3884
C -1.4718 1.1508 1.5495
N 0.5406 -0.1416 -2.3394
C -0.5708 -0.8555 0.2910
H 1.1739 0.2012 -3.0404
H -1.3884 -0.7237 -0.4293
H -0.9839 -1.4911 1.0780
H 1.0174 -2.4141 0.1025
H 1.0632 2.0623 1.3030
C -0.2873 0.5017 0.8968
H -2.2868 1.2767 0.8342
C 1.0416 -1.1975 -1.5802
H -1.8544 0.5239 2.3569
H 0.1622 0.6154 -1.7914